Deprotonation enthalpies of CC(=O)CNC(=O)OCS(C)(=O)=O (calculated, gas phase, 298.15 K, machine-learned potential, ±2 kJ/mol)

ion formed                      atom  deprotonation enthalpy (kJ/mol)
CC(=O)C[N-]C(=O)OCS(C)(=O)=O    N     1412
CC(=O)[CH-]NC(=O)OCS(C)(=O)=O   C     1443
[CH2-]C(=O)CNC(=O)OCS(C)(=O)=O  C     1457
[CH2-]S(=O)(=O)COC(=O)NCC(C)=O  C     1506
CC(=O)CNC(=O)O[CH-]S(C)(=O)=O   C     1514